Computed effects of one substituent (isolated molecules, 298.15 K, ±0.5 kcal/mol):

Bond dissociation enthalpy

{"substituent": "hydroxymethyl", "molecule": "CC(=O)Nc1cccc(OCCO)c1", "product": "CC(=O)Nc1[c]ccc(OCCO)c1 + [H]", "bond_dissociation_enthalpy_kcal_per_mol": 113.4}
{"substituent": "methylthio", "molecule": "CSCOc1cccc(NC(C)=O)c1", "product": "CSCOc1cc[c]c(NC(C)=O)c1 + [H]", "bond_dissociation_enthalpy_kcal_per_mol": 114.0}
{"substituent": "methoxy", "molecule": "COCOc1cccc(NC(C)=O)c1", "product": "COCOc1cc[c]c(NC(C)=O)c1 + [H]", "bond_dissociation_enthalpy_kcal_per_mol": 114.0}
{"substituent": "acetoxy", "molecule": "CC(=O)Nc1cccc(OCOC(C)=O)c1", "product": "CC(=O)Nc1[c]ccc(OCOC(C)=O)c1 + [H]", "bond_dissociation_enthalpy_kcal_per_mol": 114.0}
{"substituent": "fluoro", "molecule": "CC(=O)Nc1cccc(OCF)c1", "product": "CC(=O)Nc1[c]ccc(OCF)c1 + [H]", "bond_dissociation_enthalpy_kcal_per_mol": 114.0}
{"substituent": "vinyl", "molecule": "C=CCOc1cccc(NC(C)=O)c1", "product": "C=CCOc1cc[c]c(NC(C)=O)c1 + [H]", "bond_dissociation_enthalpy_kcal_per_mol": 114.0}
{"substituent": "isopropyl", "molecule": "CC(=O)Nc1cccc(OCC(C)C)c1", "product": "CC(=O)Nc1[c]ccc(OCC(C)C)c1 + [H]", "bond_dissociation_enthalpy_kcal_per_mol": 114.0}
{"substituent": "chloro", "molecule": "CC(=O)Nc1cccc(OCCl)c1", "product": "CC(=O)Nc1[c]ccc(OCCl)c1 + [H]", "bond_dissociation_enthalpy_kcal_per_mol": 114.0}
{"substituent": "cyclopropyl", "molecule": "CC(=O)Nc1cccc(OCC2CC2)c1", "product": "CC(=O)Nc1[c]ccc(OCC2CC2)c1 + [H]", "bond_dissociation_enthalpy_kcal_per_mol": 114.0}
{"substituent": "ethyl", "molecule": "CCCOc1cccc(NC(C)=O)c1", "product": "CCCOc1cc[c]c(NC(C)=O)c1 + [H]", "bond_dissociation_enthalpy_kcal_per_mol": 114.0}
{"substituent": "dimethylamino", "molecule": "CC(=O)Nc1cccc(OCN(C)C)c1", "product": "CC(=O)Nc1[c]ccc(OCN(C)C)c1 + [H]", "bond_dissociation_enthalpy_kcal_per_mol": 114.0}
{"substituent": "phenyl", "molecule": "CC(=O)Nc1cccc(OCc2ccccc2)c1", "product": "CC(=O)Nc1[c]ccc(OCc2ccccc2)c1 + [H]", "bond_dissociation_enthalpy_kcal_per_mol": 114.0}
{"substituent": "tert-butyl", "molecule": "CC(=O)Nc1cccc(OCC(C)(C)C)c1", "product": "CC(=O)Nc1[c]ccc(OCC(C)(C)C)c1 + [H]", "bond_dissociation_enthalpy_kcal_per_mol": 114.0}
{"substituent": "ethynyl", "molecule": "C#CCOc1cccc(NC(C)=O)c1", "product": "C#CCOc1cc[c]c(NC(C)=O)c1 + [H]", "bond_dissociation_enthalpy_kcal_per_mol": 114.0}
{"substituent": "H", "molecule": "COc1cccc(NC(C)=O)c1", "product": "COc1cc[c]c(NC(C)=O)c1 + [H]", "bond_dissociation_enthalpy_kcal_per_mol": 114.1}
{"substituent": "hydroxy", "molecule": "CC(=O)Nc1cccc(OCO)c1", "product": "CC(=O)Nc1[c]ccc(OCO)c1 + [H]", "bond_dissociation_enthalpy_kcal_per_mol": 114.1}
{"substituent": "acetyl", "molecule": "CC(=O)COc1cccc(NC(C)=O)c1", "product": "CC(=O)COc1cc[c]c(NC(C)=O)c1 + [H]", "bond_dissociation_enthalpy_kcal_per_mol": 114.1}
{"substituent": "bromo", "molecule": "CC(=O)Nc1cccc(OCBr)c1", "product": "CC(=O)Nc1[c]ccc(OCBr)c1 + [H]", "bond_dissociation_enthalpy_kcal_per_mol": 114.1}
{"substituent": "aminomethyl", "molecule": "CC(=O)Nc1cccc(OCCN)c1", "product": "CC(=O)Nc1[c]ccc(OCCN)c1 + [H]", "bond_dissociation_enthalpy_kcal_per_mol": 114.1}
{"substituent": "carboxy", "molecule": "CC(=O)Nc1cccc(OCC(=O)O)c1", "product": "CC(=O)Nc1[c]ccc(OCC(=O)O)c1 + [H]", "bond_dissociation_enthalpy_kcal_per_mol": 114.1}
{"substituent": "amino", "molecule": "CC(=O)Nc1cccc(OCN)c1", "product": "CC(=O)Nc1[c]ccc(OCN)c1 + [H]", "bond_dissociation_enthalpy_kcal_per_mol": 114.1}
{"substituent": "methoxycarbonyl", "molecule": "COC(=O)COc1cccc(NC(C)=O)c1", "product": "COC(=O)COc1cc[c]c(NC(C)=O)c1 + [H]", "bond_dissociation_enthalpy_kcal_per_mol": 114.1}
{"substituent": "formyl", "molecule": "CC(=O)Nc1cccc(OCC=O)c1", "product": "CC(=O)Nc1[c]ccc(OCC=O)c1 + [H]", "bond_dissociation_enthalpy_kcal_per_mol": 114.1}
{"substituent": "mercapto", "molecule": "CC(=O)Nc1cccc(OCS)c1", "product": "CC(=O)Nc1[c]ccc(OCS)c1 + [H]", "bond_dissociation_enthalpy_kcal_per_mol": 114.1}
{"substituent": "carbamoyl", "molecule": "CC(=O)Nc1cccc(OCC(N)=O)c1", "product": "CC(=O)Nc1[c]ccc(OCC(N)=O)c1 + [H]", "bond_dissociation_enthalpy_kcal_per_mol": 114.1}
{"substituent": "trifluoromethyl", "molecule": "CC(=O)Nc1cccc(OCC(F)(F)F)c1", "product": "CC(=O)Nc1[c]ccc(OCC(F)(F)F)c1 + [H]", "bond_dissociation_enthalpy_kcal_per_mol": 114.2}
{"substituent": "nitro", "molecule": "CC(=O)Nc1cccc(OC[N+](=O)[O-])c1", "product": "CC(=O)Nc1[c]ccc(OC[N+](=O)[O-])c1 + [H]", "bond_dissociation_enthalpy_kcal_per_mol": 114.2}
{"substituent": "cyano", "molecule": "CC(=O)Nc1cccc(OCC#N)c1", "product": "CC(=O)Nc1[c]ccc(OCC#N)c1 + [H]", "bond_dissociation_enthalpy_kcal_per_mol": 114.2}
{"substituent": "acetamido", "molecule": "CC(=O)NCOc1cccc(NC(C)=O)c1", "product": "CC(=O)NCOc1cc[c]c(NC(C)=O)c1 + [H]", "bond_dissociation_enthalpy_kcal_per_mol": 114.4}
{"substituent": "methylsulfonyl", "molecule": "CC(=O)Nc1cccc(OCS(C)(=O)=O)c1", "product": "CC(=O)Nc1[c]ccc(OCS(C)(=O)=O)c1 + [H]", "bond_dissociation_enthalpy_kcal_per_mol": 114.6}

Deprotonation enthalpy

{"substituent": "carboxymethyl", "molecule": "CC(=O)OC(CC(=O)O)CP(C)C", "product": "[CH2-]C(=O)OC(CC(=O)O)CP(C)C", "deprotonation_enthalpy_kcal_per_mol": 351.8}
{"substituent": "nitro", "molecule": "CC(=O)OC(CP(C)C)[N+](=O)[O-]", "product": "[CH2-]C(=O)OC(CP(C)C)[N+](=O)[O-]", "deprotonation_enthalpy_kcal_per_mol": 355.5}
{"substituent": "fluoro", "molecule": "CC(=O)OC(F)CP(C)C", "product": "[CH2-]C(=O)OC(F)CP(C)C", "deprotonation_enthalpy_kcal_per_mol": 359.1}
{"substituent": "2-hydroxyethyl", "molecule": "CC(=O)OC(CCO)CP(C)C", "product": "[CH2-]C(=O)OC(CCO)CP(C)C", "deprotonation_enthalpy_kcal_per_mol": 359.6}
{"substituent": "formyl", "molecule": "CC(=O)OC(C=O)CP(C)C", "product": "[CH2-]C(=O)OC(C=O)CP(C)C", "deprotonation_enthalpy_kcal_per_mol": 359.6}
{"substituent": "H", "molecule": "CC(=O)OCCP(C)C", "product": "[CH2-]C(=O)OCCP(C)C", "deprotonation_enthalpy_kcal_per_mol": 367.9}

{"substituent": "4-cyanophenyl", "molecule": "N#Cc1ccc(CC(C#N)C(=O)O)cc1", "product": "N#Cc1ccc(C[C-](C#N)C(=O)O)cc1", "deprotonation_enthalpy_kcal_per_mol": 326.5}
{"substituent": "cyanomethyl", "molecule": "N#CCCC(C#N)C(=O)O", "product": "N#CCC[C-](C#N)C(=O)O", "deprotonation_enthalpy_kcal_per_mol": 326.7}
{"substituent": "2-hydroxyethyl", "molecule": "N#CC(CCCO)C(=O)O", "product": "N#C[C-](CCCO)C(=O)O", "deprotonation_enthalpy_kcal_per_mol": 327.0}
{"substituent": "acetamido", "molecule": "CC(=O)NCC(C#N)C(=O)O", "product": "CC(=O)NC[C-](C#N)C(=O)O", "deprotonation_enthalpy_kcal_per_mol": 329.6}
{"substituent": "4-methoxyphenyl", "molecule": "COc1ccc(CC(C#N)C(=O)O)cc1", "product": "COc1ccc(C[C-](C#N)C(=O)O)cc1", "deprotonation_enthalpy_kcal_per_mol": 335.2}
{"substituent": "H", "molecule": "CC(C#N)C(=O)O", "product": "C[C-](C#N)C(=O)O", "deprotonation_enthalpy_kcal_per_mol": 338.7}